Acidities (computed, gas phase, 298.15 K, ±2 kJ/mol)

**CC(=O)NCC(O)C(O)OC(C)=O**

ion formed: atom | deprotonation enthalpy (kJ/mol)
CC(=O)[N-]CC(O)C(O)OC(C)=O: N | 1446
CC(=O)NCC([O-])C(O)OC(C)=O: O | 1449
[CH2-]C(=O)OC(O)C(O)CNC(C)=O: C | 1479
[CH2-]C(=O)NCC(O)C(O)OC(C)=O: C | 1523

**C=CCC(O)C#N**

C=CCC([O-])C#N: O | 1481
C=CC[C-](O)C#N: C | 1561

**CC(C)CC(N)CCO**

CC(C)CC(N)CC[O-]: O | 1550

**NC(=O)NCCl**

[NH-]C(=O)NCCl: N | 1471

**CS(=O)(=O)C1CC(Cc2ccccc2)CCC1=O**

CS(=O)(=O)[C-]1CC(Cc2ccccc2)CCC1=O: C | 1426
CS(=O)(=O)C1CC(Cc2ccccc2)C[CH-]C1=O: C | 1465
[CH2-]S(=O)(=O)C1CC(Cc2ccccc2)CCC1=O: C | 1501